Computed geometry (gas phase, Å, at the energy minimum)

24
C9H13ClO
O -0.237 -3.006 0.345
H 2.549 1.366 -0.484
C -0.490 0.291 0.393
H 0.628 -0.341 -2.715
C -0.010 0.007 -1.906
H -0.456 0.891 2.514
Cl -2.567 -0.852 -2.512
C -0.961 -2.131 0.759
H 2.261 1.219 1.874
H -0.495 0.933 -2.220
H 1.079 2.320 -0.648
C 0.196 0.499 1.735
H -2.421 -0.722 0.175
H -1.350 -2.174 1.791
C 0.683 0.210 -0.571
H -0.718 -2.046 -1.745
H 0.620 -0.440 2.094
C 1.505 1.429 -0.184
C 1.338 1.490 1.365
H 1.250 -0.697 -0.325
C -1.365 -0.907 -0.020
H -1.048 1.201 0.145
C -1.078 -1.042 -1.539
H 1.087 2.501 1.681

Structure: O=C[C@H]1[C@H]2CCC[C@@H]2C[C@@H]1Cl

29
C9H13FN4OS
H -2.568 -1.248 -2.088
S 3.672 0.196 1.274
H -1.446 -1.727 0.539
H 0.374 -1.396 1.742
H 1.894 -1.058 -0.883
H 0.992 -2.542 -0.592
C 0.557 1.582 -0.922
C 2.007 -0.091 1.557
O 1.583 1.289 -1.483
C 1.301 -1.353 1.171
C -0.482 0.598 -0.442
H 0.317 2.641 -0.712
H -0.197 -0.887 -1.954
C 2.380 1.920 2.298
N -2.867 0.182 -0.540
H 1.910 -2.197 1.495
C -0.243 -0.857 -0.863
N 1.438 0.947 2.125
N 3.616 1.714 1.913
H -0.489 0.677 0.650
H -3.442 -1.811 -0.653
N -1.378 -1.701 -0.473
C -2.619 -1.190 -0.997
H -3.775 0.521 -0.828
H -2.074 2.078 -0.522
F -1.771 1.248 -2.316
H 2.108 2.860 2.754
C -1.849 1.084 -0.907
C 1.050 -1.482 -0.343

Structure: O=C[C@H]1[C@@H](F)NCN[C@@H]1CCc1ncns1

29
C9H13FN4OS
C -1.144 -1.745 -2.312
C -0.305 -0.587 -1.888
C 0.003 -0.651 -0.394
H 1.832 0.414 -0.569
H 0.696 0.943 3.488
H 0.627 -0.616 -2.456
H -1.634 -4.853 -2.789
H -1.538 1.475 0.574
H -0.924 -0.633 0.180
S -2.773 -1.625 -2.819
C -1.769 -3.784 -2.719
N 0.329 1.791 -0.256
C 0.926 0.483 0.042
H 3.158 1.520 0.888
O 3.114 1.261 2.877
H 1.050 2.502 -0.250
C -0.693 2.159 0.694
C 2.641 1.116 1.779
N -0.738 -2.992 -2.309
C 1.349 0.361 1.514
H -0.835 2.530 2.727
F -0.751 -0.074 2.541
H 0.486 -1.604 -0.171
H -1.036 3.166 0.472
H -0.803 0.352 -2.124
H 1.542 -0.685 1.766
N -2.927 -3.251 -3.033
C 0.293 0.880 2.481
N -0.177 2.146 2.065

Structure: O=C[C@@H]1[C@@H](CCc2ncns2)NCN[C@H]1F

49
C18H27NO3
C -5.088 -0.659 0.849
H 0.491 2.140 1.393
H -5.950 -0.269 0.304
H 3.871 1.469 -3.000
H -3.965 -0.575 -1.041
C -4.851 0.183 2.098
H 3.766 -2.684 -2.542
H 4.653 -0.784 -1.390
C 1.236 1.589 0.821
H 3.260 -2.804 -0.299
C 1.499 -0.444 2.124
H 1.741 2.301 0.165
H 0.736 -0.257 -2.056
O 3.971 -1.192 -3.768
H 3.454 -1.340 0.646
H 2.196 -1.211 2.465
C -1.875 0.923 0.790
H -0.180 -1.374 1.102
H -0.929 1.746 -0.920
C -3.812 -0.447 0.029
N 3.289 -1.794 -2.654
H -1.285 0.048 -1.039
C 3.580 -0.989 -1.470
H 3.159 0.697 1.314
H -3.413 1.643 -0.489
H 3.264 -1.059 -4.405
C 2.861 1.085 -2.780
C -3.334 0.997 0.386
C 0.738 -0.838 0.863
C -4.250 1.466 1.527
H 3.151 0.954 -0.727
C 1.330 -0.170 -1.149
H -3.703 2.044 2.269
C 0.536 0.475 0.036
H 0.772 -0.277 2.919
H -5.045 2.092 1.120
H -3.057 -1.173 0.338
C 3.012 -1.742 -0.265
H -5.275 -1.711 1.059
H -4.119 -0.307 2.743
H -5.755 0.357 2.679
C 1.502 -1.476 -0.334
O 1.940 1.327 -3.526
C -0.891 0.807 -0.354
C 2.737 0.301 -1.502
H 0.979 -2.331 -0.755
O -1.533 0.898 1.955
C 2.195 0.883 1.790
H 2.392 1.480 2.680

Structure: O=C[C@H]1[C@H]2[C@@H](C[C@H]1NO)[C@H]1CCC[C@@]21CC(=O)C1CCCC1

49
C18H27NO3
H -1.708 -2.097 2.051
H 3.654 0.392 2.491
C 2.460 0.317 -0.212
O 2.472 3.203 -0.511
H 0.322 -0.300 2.490
O -2.081 0.614 0.395
C -3.056 -0.524 2.812
H -0.628 1.123 4.519
C -1.017 -0.588 -3.848
C 0.437 0.807 -1.481
H 1.579 0.627 -3.427
H 0.847 -1.544 -4.534
C 1.523 0.201 -2.426
H -0.396 -1.223 3.802
H 0.570 0.998 0.697
H -2.204 -1.355 -2.225
H -2.577 -0.304 4.921
C -0.639 -1.205 -0.173
H -0.244 -2.592 -3.625
H -1.765 -0.915 -4.568
C -1.203 0.769 3.665
C -1.571 -0.485 -2.425
C 2.855 0.271 -1.687
C 1.424 2.664 -0.234
H 0.524 3.274 -0.032
H 3.383 1.190 -1.944
H 0.273 -1.415 0.393
H 1.378 -1.959 -1.916
C 0.145 -1.573 -3.700
C -1.759 -1.011 2.129
H 3.784 1.700 0.362
C -0.608 -0.483 3.029
C 0.792 -1.164 -2.383
H 2.192 -0.688 0.121
O 3.027 0.888 1.962
H -1.098 -2.185 -0.347
C -0.345 -0.539 -1.500
C -1.570 -0.431 0.740
H -3.687 -1.361 3.103
H -3.294 1.143 4.223
N 3.565 0.744 0.627
H -0.152 1.641 -1.866
H -0.645 0.383 -4.181
H 3.506 -0.574 -1.910
H -2.173 0.405 -2.249
C 1.184 1.180 -0.186
C -2.615 0.316 4.023
H -1.247 1.572 2.927
H -3.614 0.092 2.110

Structure: O=C[C@H]1[C@H]2[C@@H](C[C@H]1NO)[C@@H]1CCC[C@]21CC(=O)C1CCCC1

49
C18H27NO3
H -2.483 1.413 1.907
H -3.923 -2.105 1.771
C -2.056 -0.661 0.674
H 2.333 -0.349 2.302
H 3.065 0.305 -3.549
C -4.372 -0.389 3.063
C 1.880 2.422 -2.505
H 3.512 -1.221 -0.969
O -1.570 -1.487 1.418
C -4.475 1.079 2.664
H 5.218 0.298 -2.806
H 2.510 1.395 -0.793
C 2.082 -0.387 1.243
H 2.568 -2.435 0.602
C -4.339 -1.102 1.712
H 0.210 0.463 -2.478
H 1.083 -1.835 -2.633
H -5.350 -1.169 1.309
H 0.079 -2.397 -0.538
C 1.496 -1.256 -1.807
C 0.824 -1.609 -0.447
H -3.912 -0.105 -0.192
O 4.956 0.719 -0.927
H -1.535 1.054 -0.490
C 1.699 -1.802 0.787
C -3.489 -0.193 0.811
H -5.486 1.291 2.309
C 0.847 0.460 0.911
H -4.257 1.770 3.477
N 4.557 0.880 -2.302
C 3.232 0.293 -2.466
H -1.636 -0.445 -1.369
H 2.955 -0.032 0.694
H -3.723 2.010 0.819
C 0.934 0.189 -1.711
H 0.126 0.374 1.725
H -3.434 -0.566 3.591
H -5.189 -0.722 3.701
H 1.093 -2.278 1.558
H 2.786 3.013 -2.729
H 3.451 -1.877 -2.599
H 1.072 1.521 0.785
C -1.262 -0.005 -0.437
C 2.129 1.129 -1.784
C -3.479 1.205 1.508
C 0.243 -0.159 -0.353
C 3.016 -1.131 -1.933
O 0.790 2.824 -2.841
H 5.227 1.608 -0.686

Structure: O=C[C@H]1[C@H]2[C@@H](C[C@@H]1NO)[C@H]1CCC[C@@]21CC(=O)C1CCCC1